Calculated positions (Å) and forces (kcal/mol/Å, ±0.2), a distorted molecule. Atoms in the order of the SMILES, hydrogens last

O=C(O)[C@H](CC(F)F)C(F)(F)F:

Energy above the relaxed shape: 19.0 kcal/mol

atom x y z Fx Fy Fz
O1 -2.095 -0.004 0.313 -13.3 -6.7 -14.5
C2 -1.316 -0.175 -0.587 57.4 18.9 30.1
O3 -1.465 -0.629 -1.791 -163.9 -33.4 -21.7
C4 0.175 0.103 -0.490 10.3 7.9 17.9
C5 0.644 0.110 0.959 3.5 1.2 -0.6
C6 0.465 -1.229 1.624 -0.6 0.6 -0.8
F7 1.092 -2.195 0.893 0.2 -0.4 0.1
F8 1.055 -1.204 2.843 0.2 -0.2 0.7
C9 0.498 1.435 -1.148 0.4 -1.6 2.1
F10 1.812 1.673 -1.102 0.6 0.5 -0.4
F11 0.131 1.462 -2.428 0.8 1.5 -0.8
F12 -0.115 2.449 -0.531 -0.4 0.6 -0.2
H13 -2.614 -0.791 -1.775 104.8 10.4 -14.1
H14 0.704 -0.655 -1.068 -0.2 0.8 1.4
H15 1.704 0.356 1.000 0.0 -0.1 1.1
H16 0.087 0.851 1.529 0.0 -0.1 0.0
H17 -0.573 -1.530 1.755 0.2 0.0 -0.1